# Conformers (calculated, isolated molecules, atoms numbered as in the SMILES, hydrogens last, ±0.4 kJ/mol)

## CC(=O)OC(=O)CC(=O)c1ccc(F)cc1

conformer,shape,energy above the lowest (kJ/mol)
1,C1-C2-O4-C5 156°; C2-O4-C5-O6 166°; O4-C5-C7-C8 -53°; C5-C7-C8-O9 0°; C7-C8-C10-C11 -2°,0.00
2,C1-C2-O4-C5 40°; C2-O4-C5-O6 20°; O4-C5-C7-C8 80°; C5-C7-C8-O9 3°; C7-C8-C10-C11 180°,0.85
3,C1-C2-O4-C5 160°; C2-O4-C5-O6 138°; O4-C5-C7-C8 -54°; C5-C7-C8-O9 91°; C7-C8-C10-C11 10°,2.22
4,C1-C2-O4-C5 -179°; C2-O4-C5-O6 110°; O4-C5-C7-C8 178°; C5-C7-C8-O9 108°; C7-C8-C10-C11 -1°,2.69

## CC(=O)OC(=O)CC(=O)c1ccccc1

conformer,shape,energy above the lowest (kJ/mol)
1,C1-C2-O4-C5 156°; C2-O4-C5-O6 165°; O4-C5-C7-C8 -52°; C5-C7-C8-O9 1°; C7-C8-C10-C11 178°,0.00
2,C1-C2-O4-C5 40°; C2-O4-C5-O6 21°; O4-C5-C7-C8 81°; C5-C7-C8-O9 1°; C7-C8-C10-C11 -1°,0.39
3,C1-C2-O4-C5 159°; C2-O4-C5-O6 138°; O4-C5-C7-C8 -54°; C5-C7-C8-O9 88°; C7-C8-C10-C11 -168°,2.36

## CC(=O)OC(=O)CC(=O)c1cccs1

conformer,shape,energy above the lowest (kJ/mol)
1,C1-C2-O4-C5 -156°; C2-O4-C5-O6 -163°; O4-C5-C7-C8 48°; C5-C7-C8-O9 8°; C7-C8-C10-C11 3°,0.00
2,C1-C2-O4-C5 39°; C2-O4-C5-O6 22°; O4-C5-C7-C8 79°; C5-C7-C8-O9 4°; C7-C8-C10-C11 0°,1.13
3,C1-C2-O4-C5 -160°; C2-O4-C5-O6 35°; O4-C5-C7-C8 46°; C5-C7-C8-O9 -124°; C7-C8-C10-C11 0°,3.71
4,C1-C2-O4-C5 56°; C2-O4-C5-O6 12°; O4-C5-C7-C8 57°; C5-C7-C8-O9 -121°; C7-C8-C10-C11 7°,5.44

## CC(C)(C)C(=O)CC(=O)C(=O)O

conformer,shape,energy above the lowest (kJ/mol)
1,C1-C2-C5-O6 -11°; C2-C5-C7-C8 157°; C5-C7-C8-O9 114°; C7-C8-C10-O11 -6°; C8-C10-O12-H24 0°; hydrogen bond O12-H···O9 2.05 Å,0.00
2,C1-C2-C5-O6 131°; C2-C5-C7-C8 101°; C5-C7-C8-O9 -8°; C7-C8-C10-O11 0°; C8-C10-O12-H24 0°; hydrogen bond O12-H···O9 2.03 Å,9.75
3,C1-C2-C5-O6 12°; C2-C5-C7-C8 -161°; C5-C7-C8-O9 -122°; C7-C8-C10-O11 17°; C8-C10-O12-H24 -179°,10.57

## CC(C)(C)C(=O)CC(=O)CCl

conformer,shape,energy above the lowest (kJ/mol)
1,C1-C2-C5-O6 105°; C2-C5-C7-C8 166°; C5-C7-C8-O9 121°; C7-C8-C10-Cl11 -33°,0.00
2,C1-C2-C5-O6 -106°; C2-C5-C7-C8 175°; C5-C7-C8-O9 118°; C7-C8-C10-Cl11 -29°,2.24
3,C1-C2-C5-O6 -2°; C2-C5-C7-C8 118°; C5-C7-C8-O9 -97°; C7-C8-C10-Cl11 66°,3.45
4,C1-C2-C5-O6 -120°; C2-C5-C7-C8 109°; C5-C7-C8-O9 -101°; C7-C8-C10-Cl11 -173°,6.17

## CC(C)(C)C(=O)CC(=O)CO

conformer,shape,energy above the lowest (kJ/mol)
1,C1-C2-C5-O6 118°; C2-C5-C7-C8 115°; C5-C7-C8-O9 -106°; C7-C8-C10-O11 12°; C8-C10-O11-H25 -66°; hydrogen bond O11-H···O6 1.94 Å,0.00
2,C1-C2-C5-O6 2°; C2-C5-C7-C8 110°; C5-C7-C8-O9 -98°; C7-C8-C10-O11 -176°; C8-C10-O11-H25 -5°; hydrogen bond O11-H···O9 2.05 Å,2.48
3,C1-C2-C5-O6 157°; C2-C5-C7-C8 -74°; C5-C7-C8-O9 105°; C7-C8-C10-O11 174°; C8-C10-O11-H25 7°; hydrogen bond O11-H···O9 2.05 Å,6.52